Computed conformers of CC#CCC(=O)O/N=C/[SiH3] (isolated molecules, atoms numbered as in the SMILES, hydrogens last, machine-learned potential, ±0.1 kcal/mol)

conformer: shape | ΔE (kcal/mol)
- 1: C3-C4-C5-O6 -1°; C4-C5-O7-N8 0°; C5-O7-N8-C9 -180° | 0.00
- 2: C3-C4-C5-O6 111°; C4-C5-O7-N8 -7°; C5-O7-N8-C9 172° | 0.04
- 3: C3-C4-C5-O6 1°; C4-C5-O7-N8 180°; C5-O7-N8-C9 -180° | 0.10
- 4: C3-C4-C5-O6 127°; C4-C5-O7-N8 -179°; C5-O7-N8-C9 -177° | 0.20
- 5: C3-C4-C5-O6 0°; C4-C5-O7-N8 0°; C5-O7-N8-C9 180° | 0.91